Isomers (computed, gas phase, 298.15 K)

C8H10FNO3 (±2 kJ/mol):

isomer	relative enthalpy (kJ/mol)
CC(=O)C[C@H]1C(=O)NC(=O)[C@@H]1CF	0
OCCCOc1cc(F)c(O)cn1	150
CNCOc1c(O)cc(F)cc1O	156
C#C[C@H]1[C@H](OCC(N)=O)OC[C@@H]1F	276

C8H13NO3 (±0.9 kJ/mol):

isomer	relative enthalpy (kJ/mol)
C=CO[C@H](/C=C/COC)C(N)=O	0
C=CO[C@H](/C=C\COC)C(N)=O	4

C2H2F2N4O (±1.7 kJ/mol):

isomer	relative enthalpy (kJ/mol)
FC(F)Oc1nn[nH]n1	0
Oc1nnnn1C(F)F	6

C14H24 (±1 kJ/mol):

isomer	relative enthalpy (kJ/mol)
C1CCC[C@H]2[C@H](CC1)C[C@@H]1CCC[C@@H]12	0
C1CCC[C@H]2[C@H](CC1)C[C@H]1CCC[C@H]12	6
C1CCC[C@H]2[C@H](CC1)C[C@@H]1CCC[C@H]12	30
C1CCC[C@H]2[C@H](CC1)C[C@H]1CCC[C@@H]12	31